# Isomers, calculated (gas phase, 298.15 K)

## C12H14N5O3P (±4 kJ/mol)

| isomer | enthalpy above the lowest of these (kJ/mol) |
| --- | --- |
| CP(C)Nc1ccccc1[C@@](O)(c1cnnnc1)[N+](=O)[O-] | 56.7 |
| CC[P@@](C)c1cc(Oc2cnnnc2C(=O)OC)cnn1 | 0.0 |

## C19H24FN (±1.3 kJ/mol)

| isomer | enthalpy above the lowest of these (kJ/mol) |
| --- | --- |
| Fc1cccc(/C=C/NC[C@@H]2CC[C@@H]3C[C@@H]3[C@@H]3CC[C@H]23)c1 | 15.9 |
| Fc1cccc(/C=C/NC[C@@H]2CC[C@@H]3C[C@@H]3[C@H]3CC[C@H]23)c1 | 2.0 |
| Fc1cccc(/C=C/NC[C@@H]2CC[C@@H]3C[C@@H]3[C@@H]3CC[C@@H]23)c1 | 1.2 |
| Fc1cccc(/C=C/NC[C@@H]2CC[C@@H]3C[C@@H]3[C@H]3CC[C@@H]23)c1 | 0.0 |

## C8H9NO3 (±0.9 kJ/mol)

| isomer | enthalpy above the lowest of these (kJ/mol) |
| --- | --- |
| N#CC[C@@H]1C(=O)OC[C@@H]1[C@H]1CO1 | 4.8 |
| N#CC[C@@H]1C(=O)OC[C@H]1[C@@H]1CO1 | 3.6 |
| N#CC[C@@H]1C(=O)OC[C@@H]1[C@@H]1CO1 | 2.5 |
| N#CC[C@@H]1C(=O)OC[C@H]1[C@H]1CO1 | 0.0 |

## C9H16N2O (±2 kJ/mol)

| isomer | enthalpy above the lowest of these (kJ/mol) |
| --- | --- |
| O=C(NCC1CC1)NCC1CC1 | 115.9 |
| CC(C)(C)COC(=N)CCC#N | 21.8 |
| C=C[C@@H]1CCC[C@H](NC(C)=O)N1 | 0.0 |

## C9H16O4 (±1 kJ/mol)

| isomer | enthalpy above the lowest of these (kJ/mol) |
| --- | --- |
| C[C@@H](CCCO)OC(=O)C[C@H]1CO1 | 0.8 |
| C[C@@H](CCCO)OC(=O)C[C@@H]1CO1 | 0.0 |

## C8H7F2N (±2 kJ/mol)

| isomer | enthalpy above the lowest of these (kJ/mol) |
| --- | --- |
| Fc1ccc([C@@H]2C[N@@]2F)cc1 | 243.7 |
| CC#Cc1ccc(C(F)F)[nH]1 | 101.5 |
| N#C/C=C/C=C/C=C/C(F)F | 99.1 |
| FC(F)/C=C/c1ccncc1 | 8.0 |
| FC/N=C/c1ccc(F)cc1 | 0.0 |

## C10H14N2 (±0.9 kJ/mol)

| isomer | enthalpy above the lowest of these (kJ/mol) |
| --- | --- |
| c1nc2c([nH]1)[C@@H]1CCCC[C@H]1C2 | 4.5 |
| c1nc2c([nH]1)[C@@H]1CCCC[C@@H]1C2 | 0.0 |

## C5H8OS (±0.7 kJ/mol)

| isomer | enthalpy above the lowest of these (kJ/mol) |
| --- | --- |
| CS[C@@H]1C[C@@H]1C=O | 5.9 |
| CS[C@@H]1C[C@H]1C=O | 0.0 |